Computed geometry and vibrations (isolated molecules, Å, at the energy minimum)

O=C[C@H]1C[C@H]1/C=C/[C@@H]1CO1, C8H10O2

Harmonic vibrations (cm^-1): 42, 58, 112, 125, 142, 252, 270, 317, 368, 434, 469, 537, 621, 801, 816, 839, 847, 881, 898, 960, 973, 990, 996, 1036, 1072, 1076, 1100, 1131, 1163, 1173, 1182, 1199, 1233, 1274, 1280, 1327, 1352, 1412, 1431, 1447, 1495, 1524, 1721, 1769, 2928, 3112, 3129, 3142, 3157, 3165, 3174, 3198, 3212, 3241
Zero-point energy: 428 kJ/mol
Entropy at 298.15 K (vibrations below 60 cm^-1 counted as 60): 415.9 J/(mol K)
Rotational constants (GHz): 2.332, 0.670, 0.570

20
O=C[C@H]1C[C@H]1/C=C/[C@@H]1CO1
H 0.03 1.26 -1.90
C 1.79 -0.00 -1.55
O -1.84 -0.80 2.15
C 2.47 -0.69 -0.44
H 1.90 -1.50 0.05
H -1.52 1.81 -0.06
H 0.56 -1.78 -2.03
C -1.43 0.35 2.88
H -0.36 0.51 2.93
C 0.29 0.32 -1.44
C 0.76 -0.77 -2.35
H -1.99 0.54 3.79
C -0.47 -0.01 -0.22
H -3.14 0.75 1.58
H 0.74 -0.60 -3.41
O 3.59 -0.42 -0.07
C -1.34 0.82 0.36
H -0.34 -0.99 0.22
C -2.10 0.48 1.58
H 2.40 0.73 -2.06

O=C[C@H]1C[C@H]1/C=C\[C@@H]1CO1, C8H10O2

Harmonic vibrations (cm^-1): 32, 56, 111, 146, 150, 233, 256, 330, 361, 385, 562, 609, 701, 760, 800, 809, 844, 860, 881, 921, 958, 1002, 1006, 1047, 1071, 1087, 1098, 1122, 1128, 1158, 1169, 1206, 1226, 1286, 1290, 1343, 1392, 1407, 1429, 1477, 1495, 1529, 1712, 1760, 2946, 3108, 3149, 3155, 3167, 3182, 3188, 3197, 3203, 3250
Zero-point energy: 429 kJ/mol
Entropy at 298.15 K (vibrations below 60 cm^-1 counted as 60): 413.5 J/(mol K)
Rotational constants (GHz): 3.370, 0.584, 0.551

20
O=C[C@H]1C[C@H]1/C=C\[C@@H]1CO1
C -2.78 -1.36 1.73
H 2.60 -0.84 -1.78
H -1.33 -1.78 0.15
H 0.25 -1.06 -1.04
C 0.78 -0.19 -0.69
C -0.54 -0.18 1.44
H 0.74 0.50 -2.80
O 1.64 2.79 -0.64
H 1.02 1.14 1.02
O -1.72 -2.21 2.19
C 0.43 0.31 0.65
C 2.18 -0.04 -1.19
H -0.68 0.25 2.42
C -1.45 -1.29 1.11
C 1.07 2.25 -1.56
C 1.11 0.80 -1.83
H -3.07 -0.59 2.43
H 0.48 2.85 -2.28
H 2.86 0.51 -0.55
H -3.58 -1.87 1.22

O=C[C@H]1C[C@@H]1/C=C/[C@H]1CO1, C8H10O2

Harmonic vibrations (cm^-1): 47, 72, 90, 125, 145, 219, 245, 282, 364, 410, 480, 517, 694, 794, 823, 835, 854, 869, 914, 936, 963, 984, 1027, 1045, 1082, 1096, 1112, 1129, 1140, 1161, 1175, 1213, 1226, 1268, 1279, 1326, 1340, 1408, 1425, 1455, 1489, 1530, 1725, 1758, 2953, 3108, 3131, 3135, 3147, 3161, 3177, 3191, 3203, 3248
Zero-point energy: 428 kJ/mol
Entropy at 298.15 K (vibrations below 60 cm^-1 counted as 60): 418.7 J/(mol K)
Rotational constants (GHz): 4.225, 0.465, 0.448

20
O=C[C@H]1C[C@@H]1/C=C/[C@H]1CO1
H 1.20 -2.10 1.16
C -2.25 0.30 -1.43
O -2.38 0.22 -2.85
H 3.59 -2.14 0.66
H -4.02 1.39 -2.17
C 1.71 -1.15 1.20
H -2.43 2.28 -2.37
C -2.94 1.35 -2.18
C 1.19 -0.11 2.16
C -0.88 0.50 -0.92
C 0.94 0.07 0.71
H 1.56 0.80 0.21
C 3.16 -1.16 0.93
H 0.35 -0.39 2.79
H -1.05 -0.83 0.69
O 3.85 -0.18 0.99
H -0.26 1.20 -1.47
H 1.94 0.52 2.62
C -0.41 -0.13 0.16
H -2.86 -0.42 -0.89

O=C[C@H]1C[C@H]1/C=C/CCO, C8H12O2

Harmonic vibrations (cm^-1): 55, 102, 110, 135, 150, 171, 234, 253, 311, 372, 411, 498, 512, 604, 709, 751, 801, 827, 849, 872, 902, 967, 998, 1019, 1043, 1052, 1088, 1093, 1106, 1121, 1135, 1153, 1205, 1222, 1243, 1322, 1332, 1361, 1390, 1408, 1414, 1427, 1432, 1484, 1488, 1509, 1719, 1750, 2950, 3022, 3040, 3088, 3099, 3132, 3145, 3148, 3151, 3188, 3246, 3777
Zero-point energy: 491 kJ/mol
Entropy at 298.15 K (vibrations below 60 cm^-1 counted as 60): 421.6 J/(mol K)
Rotational constants (GHz): 2.232, 0.917, 0.729

22
O=C[C@H]1C[C@H]1/C=C/CCO
C -2.01 0.09 -1.20
C -2.57 0.78 0.02
H 1.42 -0.80 2.10
H 2.42 1.21 1.18
C -1.38 -1.23 -1.05
H -1.23 -1.80 -1.98
O 1.94 -2.06 0.54
H -1.49 2.22 -1.20
C 2.27 0.37 0.50
H 3.13 0.31 -0.16
H 0.03 1.82 1.04
H -2.50 0.25 -2.15
H 3.15 -1.09 1.82
H -2.44 0.22 0.94
C -0.04 1.26 0.11
O -1.02 -1.70 0.01
H -3.50 1.30 -0.09
C 2.19 -0.92 1.33
H 0.99 -2.11 0.38
H 0.94 -0.01 -1.22
C -1.34 1.34 -0.60
C 1.02 0.56 -0.30